Tautomers (computed, isolated molecules, 298.15 K, machine-learned potential, ±0.4 kcal/mol)

tautomer A: tautomer B; ΔH (A to B) (kcal/mol); ΔG (A to B) (kcal/mol)
O=C(O)c1cc(F)[nH]n1: O=C(O)c1cc(F)n[nH]1; -4.8; -4.8
O=C(O)C1C=C(F)N=N1: O=C(O)c1cc(F)n[nH]1; -33.0; -32.5
OC(O)=C1C=C(F)N=N1: O=C(O)c1cc(F)n[nH]1; -31.3; -31.5
O=C(O)C1=NN=C(O)C1: O=C(O)c1cc(O)[nH]n1; -12.5; -12.6
O=C(O)c1cc(O)n[nH]1: O=C(O)c1cc(O)[nH]n1; 4.3; 4.1
O=C(O)c1cc(=O)[nH][nH]1: O=C(O)c1cc(O)[nH]n1; -5.3; -5.4
O=C1CC(=C(O)O)N=N1: O=C(O)c1cc(O)[nH]n1; -29.5; -29.5
O=C(O)c1cc(O)[nH]n1: O=C(O)c1cc(O)n[nH]1; -4.3; -4.1
O=C(O)C1C=C(O)N=N1: O=C(O)c1cc(O)n[nH]1; -31.7; -31.3
OC1=CC(=C(O)O)N=N1: O=C(O)c1cc(O)n[nH]1; -31.2; -31.5
O=C1CC(C(=O)O)=NN1: O=C(O)c1cc(O)n[nH]1; -4.0; -3.6
O=C(O)c1cc(S)[nH]n1: O=C(O)c1cc(S)n[nH]1; -1.4; -1.6
O=C(O)C1=NNC(=S)C1: O=C(O)c1cc(S)n[nH]1; -11.4; -11.8
O=C(O)c1cc(=S)[nH][nH]1: O=C(O)c1cc(S)n[nH]1; -14.3; -14.9
OC(O)=C1CC(=S)N=N1: O=C(O)c1cc(S)n[nH]1; -41.9; -42.4